**Conformers of C#CC[C@@H](CCN)C1CC1 (calculated, gas phase, atoms numbered as in the SMILES, hydrogens last, ±0.4 kJ/mol)**

conformer	shape	relative energy (kJ/mol)
1	C2-C3-C4-C5 -57°; C3-C4-C5-C6 -54°; C4-C5-C6-N7 -54°; C5-C6-N7-H19 -63°; C3-C4-C8-C9 151°	0.00
2	C2-C3-C4-C5 63°; C3-C4-C5-C6 -173°; C4-C5-C6-N7 177°; C5-C6-N7-H19 61°; C3-C4-C8-C9 76°	4.24
3	C2-C3-C4-C5 64°; C3-C4-C5-C6 -172°; C4-C5-C6-N7 64°; C5-C6-N7-H19 56°; C3-C4-C8-C9 76°	4.51
4	C2-C3-C4-C5 -58°; C3-C4-C5-C6 -70°; C4-C5-C6-N7 68°; C5-C6-N7-H19 174°; C3-C4-C8-C9 150°	4.69
5	C2-C3-C4-C5 -63°; C3-C4-C5-C6 -172°; C4-C5-C6-N7 178°; C5-C6-N7-H19 61°; C3-C4-C8-C9 75°	4.86